**Dissociation curves of C[C@@H](O)P(C)C and OC=O, O···H (calculated, isolated molecules, molecules kept rigid in the shapes that they have in contact, zero with the same shapes far apart, ±0.4 kJ/mol)**

distance (Å): interaction energy (kJ/mol)
1.36: -10.7
1.56: -37.0
1.76: -42.4
1.96: -39.6
2.16: -34.0
2.46: -25.3
2.76: -18.4
3.26: -10.8
3.76: -6.6
4.76: -2.8
5.76: -1.3
7.76: -0.4